Computed proton affinities (gas phase, 298.15 K, ±0.5 kcal/mol):

N#CC1CCC1:

| ion formed | atom | proton affinity (kcal/mol) |
| --- | --- | --- |
| [NH+]#CC1CCC1 | N | 193.3 |

N#CC1CCC1c1ccccc1:

| ion formed | atom | proton affinity (kcal/mol) |
| --- | --- | --- |
| [NH+]#CC1CCC1c1ccccc1 | N | 196.4 |

N#Cc1ccc(C2CCC2)cc1:

| ion formed | atom | proton affinity (kcal/mol) |
| --- | --- | --- |
| [NH+]#Cc1ccc(C2CCC2)cc1 | N | 198.6 |